**Bond lengths and angles, computed (gas phase, atoms numbered as in the SMILES, hydrogens last)**

C=C/C=C\N[C@@H](C=C)C(C)=O

bond: length (Å)
C1=C2: 1.341
C2-C3: 1.448
C3=C4: 1.348
C4-N5: 1.382
N5-C6: 1.441
C6-C7: 1.503
C7=C8: 1.331
C6-C9: 1.530
C9-C10: 1.502
C9=O11: 1.210

angle: value (degrees)
C1-C2-C3: 124.1
C2-C3-C4: 125.1
C3-C4-N5: 126.5
C4-N5-C6: 118.8
N5-C6-C7: 111.2
N5-C6-C9: 108.6
C7-C6-C9: 111.8
C6-C7-C8: 123.7
C6-C9-C10: 116.9
C6-C9-O11: 120.6
C10-C9-O11: 122.4

COCNS(=O)(=O)CNC(C)=O

bond: length (Å)
C1-O2: 1.412
O2-C3: 1.414
C3-N4: 1.433
N4-S5: 1.637
S5=O6: 1.429
S5=O7: 1.427
S5-C8: 1.818
C8-N9: 1.432
N9-C10: 1.364
C10-C11: 1.503
C10=O12: 1.220

angle: value (degrees)
C1-O2-C3: 110.9
O2-C3-N4: 110.7
C3-N4-S5: 118.2
N4-S5-O6: 106.9
N4-S5-O7: 107.4
N4-S5-C8: 106.8
O6-S5-O7: 121.6
O6-S5-C8: 107.1
O7-S5-C8: 106.3
S5-C8-N9: 113.1
C8-N9-C10: 120.1
N9-C10-C11: 115.7
N9-C10-O12: 121.5
C11-C10-O12: 122.8